## Deprotonation enthalpies (computed, isolated molecules, 298.15 K, ±1.6 kJ/mol)

### PCS

| ion formed | atom | deprotonation enthalpy (kJ/mol) |
| --- | --- | --- |
| PC[S-] | S | 1455.7 |

### [C-]#[N+]CC#N

| ion formed | atom | deprotonation enthalpy (kJ/mol) |
| --- | --- | --- |
| [C-]#[N+][CH-]C#N | C | 1439.9 |